## Reaction energies, computed (gas phase, 298.15 K, ±3 kJ/mol)

reaction,type,heat of reaction (kJ/mol)
NC(=O)C1CCN([N+](=O)[O-])C1 + ClCl ⇌ NC(=O)C1CN([N+](=O)[O-])CC1Cl + Cl,chlorination of a saturated carbon,-120.4
NC(=O)C1CCN([N+](=O)[O-])C1 + C ⇌ CC1CCN([N+](=O)[O-])C1 + NC=O,exchange of groups with methane,28.7
NC(=O)C1CCNC1 + ClCl ⇌ NC(=O)C1CCNC1Cl + Cl,chlorination of a saturated carbon,-146.9
NC(=O)C1CCNC1 + C ⇌ CC1CCNC1 + NC=O,exchange of groups with methane,46.2